Tautomers (calculated, gas phase, 298.15 K, ±1.4 to 4 kJ/mol):

{"tautomer_a": "O=C(O)CC(=O)NCBr", "tautomer_b": "O=C(O)CC(O)=NCBr", "delta_h_a_to_b_kj_per_mol": 60.4, "delta_g_a_to_b_kj_per_mol": 62.4}
{"tautomer_a": "O=C(O)CC(=O)NCBr", "tautomer_b": "O=C(O)C=C(O)NCBr", "delta_h_a_to_b_kj_per_mol": 27.1, "delta_g_a_to_b_kj_per_mol": 31.4}
{"tautomer_a": "O=C(O)CC(=O)NCBr", "tautomer_b": "O=C(C=C(O)O)NCBr", "delta_h_a_to_b_kj_per_mol": 39.8, "delta_g_a_to_b_kj_per_mol": 44.3}
{"tautomer_a": "O=C(O)CC(=O)NCBr", "tautomer_b": "OC(O)=CC(O)=NCBr", "delta_h_a_to_b_kj_per_mol": 90.2, "delta_g_a_to_b_kj_per_mol": 95.6}
{"tautomer_a": "CC(=O)NC=C=CCl", "tautomer_b": "CC(O)=NC=C=CCl", "delta_h_a_to_b_kj_per_mol": 41.6, "delta_g_a_to_b_kj_per_mol": 42.5}
{"tautomer_a": "CC(=O)NC=C=CCl", "tautomer_b": "C=C(O)NC=C=CCl", "delta_h_a_to_b_kj_per_mol": 91.6, "delta_g_a_to_b_kj_per_mol": 91.4}
{"tautomer_a": "CP(C)c1nccnc1C(=O)Nc1ccnnn1", "tautomer_b": "CP(C)c1nccnc1C(=O)N=c1cc[nH]nn1", "delta_h_a_to_b_kj_per_mol": 90.3, "delta_g_a_to_b_kj_per_mol": 88.8}
{"tautomer_a": "CP(C)c1nccnc1C(=O)Nc1ccnnn1", "tautomer_b": "CP(C)c1nccnc1C(O)=Nc1ccnnn1", "delta_h_a_to_b_kj_per_mol": 52.4, "delta_g_a_to_b_kj_per_mol": 52.5}
{"tautomer_a": "CP(C)c1nccnc1C(=O)Nc1ccnnn1", "tautomer_b": "CP(C)c1nccnc1C(=O)N=c1ccnn[nH]1", "delta_h_a_to_b_kj_per_mol": 45.5, "delta_g_a_to_b_kj_per_mol": 46.0}
{"tautomer_a": "O=C1NC(C2CO2)C1Cl", "tautomer_b": "OC1=C(Cl)C(C2CO2)N1", "delta_h_a_to_b_kj_per_mol": 122.3, "delta_g_a_to_b_kj_per_mol": 120.7}
{"tautomer_a": "O=C1NC(C2CO2)C1Cl", "tautomer_b": "OC1=NC(C2CO2)C1Cl", "delta_h_a_to_b_kj_per_mol": 58.3, "delta_g_a_to_b_kj_per_mol": 58.7}
{"tautomer_a": "CON(c1c(N)cc(CSc2ccoc2)nc1O)C(F)(F)C(F)F", "tautomer_b": "CON(C1C(=N)CC(CSc2ccoc2)=NC1=O)C(F)(F)C(F)F", "delta_h_a_to_b_kj_per_mol": 122.4, "delta_g_a_to_b_kj_per_mol": 122.8}
{"tautomer_a": "CON(c1c(N)cc(CSc2ccoc2)nc1O)C(F)(F)C(F)F", "tautomer_b": "CON(C1C(=N)C=C(CSc2ccoc2)NC1=O)C(F)(F)C(F)F", "delta_h_a_to_b_kj_per_mol": 64.1, "delta_g_a_to_b_kj_per_mol": 64.6}
{"tautomer_a": "CON(c1c(N)cc(CSc2ccoc2)nc1O)C(F)(F)C(F)F", "tautomer_b": "CON(C1C(=N)C=C(CSc2ccoc2)N=C1O)C(F)(F)C(F)F", "delta_h_a_to_b_kj_per_mol": 122.7, "delta_g_a_to_b_kj_per_mol": 124.7}
{"tautomer_a": "CON(c1c(N)cc(CSc2ccoc2)nc1O)C(F)(F)C(F)F", "tautomer_b": "CON(C1=C(O)N=C(CSc2ccoc2)CC1=N)C(F)(F)C(F)F", "delta_h_a_to_b_kj_per_mol": 130.6, "delta_g_a_to_b_kj_per_mol": 126.6}
{"tautomer_a": "CC(=O)NC1CCC2CCCC2C1", "tautomer_b": "C=C(O)NC1CCC2CCCC2C1", "delta_h_a_to_b_kj_per_mol": 106.5, "delta_g_a_to_b_kj_per_mol": 111.4}
{"tautomer_a": "CC(=O)NC1CCC2CCCC2C1", "tautomer_b": "CC(O)=NC1CCC2CCCC2C1", "delta_h_a_to_b_kj_per_mol": 56.7, "delta_g_a_to_b_kj_per_mol": 59.5}
{"tautomer_a": "CC(=O)Oc1ccc2ccc(S)cc2n1", "tautomer_b": "CC(=O)Oc1ccc2c(n1)CC(=S)C=C2", "delta_h_a_to_b_kj_per_mol": 69.5, "delta_g_a_to_b_kj_per_mol": 69.1}
{"tautomer_a": "CC(=O)Oc1ccc2ccc(S)cc2n1", "tautomer_b": "C=C(O)Oc1ccc2c(n1)CC(=S)C=C2", "delta_h_a_to_b_kj_per_mol": 155.9, "delta_g_a_to_b_kj_per_mol": 160.2}
{"tautomer_a": "CC(=O)Oc1ccc2ccc(S)cc2n1", "tautomer_b": "C=C(O)Oc1ccc2ccc(=S)cc-2[nH]1", "delta_h_a_to_b_kj_per_mol": 187.2, "delta_g_a_to_b_kj_per_mol": 190.0}
{"tautomer_a": "CC(=O)Oc1ccc2ccc(S)cc2n1", "tautomer_b": "C=C(O)Oc1ccc2ccc(S)cc2n1", "delta_h_a_to_b_kj_per_mol": 81.8, "delta_g_a_to_b_kj_per_mol": 86.4}
{"tautomer_a": "O=C(O)C1C=CC1", "tautomer_b": "OC(O)=C1C=CC1", "delta_h_a_to_b_kj_per_mol": 105.9, "delta_g_a_to_b_kj_per_mol": 103.0}